Bond dissociation enthalpies, calculated (gas phase, 298.15 K, machine-learned potential, ±0.019 eV)

C=CC(C)(C)CF

bond: radicals formed; bond dissociation enthalpy (eV)
C-C: C=C[C](C)CF + [CH3] (methyl radical); 3.220
C-C: C=C[C](C)C + [CH2]F; 3.265
C-C: [CH]=C (vinyl radical) + C[C](C)CF; 4.236
C-H: C=CC(C)(C)[CH]F + [H] (hydrogen atom); 4.351
C-H: [CH2]C(C)(C=C)CF + [H] (hydrogen atom); 4.452
C-H: C=[C]C(C)(C)CF + [H] (hydrogen atom); 4.677
C-H: [CH]=CC(C)(C)CF + [H] (hydrogen atom); 4.800
C-F: [CH2]C(C)(C)C=C + [F] (fluorine atom); 4.935

C=CC(C)(C)CN

C-C: C=C[C](C)C + [CH2]N; 2.869
C-C: C=C[C](C)CN + [CH3] (methyl radical); 3.244
C-N: [CH2]C(C)(C)C=C + [NH2] (amino radical); 3.772
C-H: C=CC(C)(C)[CH]N + [H] (hydrogen atom); 4.003
C-C: [CH]=C (vinyl radical) + C[C](C)CN; 4.273
N-H: C=CC(C)(C)C[NH] + [H] (hydrogen atom); 4.333
C-H: [CH2]C(C)(C=C)CN + [H] (hydrogen atom); 4.436
C-H: C=[C]C(C)(C)CN + [H] (hydrogen atom); 4.664
C-H: [CH]=CC(C)(C)CN + [H] (hydrogen atom); 4.798

C=CC(C)(C)CN(C)C

C-C: C=C[C](C)C + [CH2]N(C)C; 2.711
C-C: C=C[C](C)CN(C)C + [CH3] (methyl radical); 3.065
C-N: C=CC(C)(C)C[N]C + [CH3] (methyl radical); 3.285
C-N: [CH2]C(C)(C)C=C + C[N]C; 3.390
C-H: [CH2]N(C)CC(C)(C)C=C + [H] (hydrogen atom); 3.966
C-H: C=CC(C)(C)[CH]N(C)C + [H] (hydrogen atom); 4.007
C-C: [CH]=C (vinyl radical) + C[C](C)CN(C)C; 4.126
C-H: [CH2]C(C)(C=C)CN(C)C + [H] (hydrogen atom); 4.442
C-H: C=[C]C(C)(C)CN(C)C + [H] (hydrogen atom); 4.654
C-H: [CH]=CC(C)(C)CN(C)C + [H] (hydrogen atom); 4.787

C=CC(C)(C)CS

C-C: C=C[C](C)C + [CH2]S; 2.910
C-C: C=C[C](C)CS + [CH3] (methyl radical); 3.163
C-S: [CH2]C(C)(C)C=C + [SH] (sulfanyl radical); 3.292
S-H: C=CC(C)(C)C[S] + [H] (hydrogen atom); 3.777
C-H: C=CC(C)(C)[CH]S + [H] (hydrogen atom); 4.070
C-C: [CH]=C (vinyl radical) + C[C](C)CS; 4.165
C-H: [CH2]C(C)(C=C)CS + [H] (hydrogen atom); 4.442
C-H: C=[C]C(C)(C)CS + [H] (hydrogen atom); 4.669
C-H: [CH]=CC(C)(C)CS + [H] (hydrogen atom); 4.818